## Conformers, computed (isolated molecules, atoms numbered as in the SMILES, hydrogens last, ±0.4 kJ/mol)

### CC(=O)NC/C(=N\O)C(F)F

conformer	shape	ΔE (kJ/mol)
1	C1-C2-N4-C5 -177°; C2-N4-C5-C6 83°; N4-C5-C6-N7 -93°; C6-N7-O8-H18 25°; C5-C6-C9-F10 -57°; hydrogen bond O8-H···O3 1.74 Å	0.00
2	C1-C2-N4-C5 -171°; C2-N4-C5-C6 90°; N4-C5-C6-N7 -170°; C6-N7-O8-H18 178°; C5-C6-C9-F10 53°	5.43
3	C1-C2-N4-C5 179°; C2-N4-C5-C6 126°; N4-C5-C6-N7 61°; C6-N7-O8-H18 178°; C5-C6-C9-F10 -57°; hydrogen bond N4-H···O8 2.29 Å	5.80
4	C1-C2-N4-C5 176°; C2-N4-C5-C6 -117°; N4-C5-C6-N7 -62°; C6-N7-O8-H18 -178°; C5-C6-C9-F10 -59°	6.02
5	C1-C2-N4-C5 174°; C2-N4-C5-C6 -69°; N4-C5-C6-N7 -67°; C6-N7-O8-H18 -177°; C5-C6-C9-F10 174°	6.25

19
CC(=O)NC/C(=N\O)C(F)F conformer 1, 0.00 kJ/mol
C 2.4970 -1.4729 -0.4850
C 1.0611 -1.0883 -0.6970
O 0.1919 -1.9278 -0.9172
N 0.7681 0.2277 -0.6361
C -0.6040 0.6855 -0.7552
C -1.3859 0.6145 0.5310
N -2.1312 -0.3335 0.9654
O -2.2204 -1.4766 0.2290
C -1.3384 1.8038 1.4298
F -0.0365 2.0726 1.7555
F -1.7896 2.9084 0.7751
H 2.7941 -2.1572 -1.2748
H 3.1650 -0.6153 -0.4715
H 2.5728 -2.0027 0.4626
H 1.4668 0.8744 -0.3175
H -0.5874 1.7201 -1.0897
H -1.0970 0.0880 -1.5194
H -1.4130 -1.5856 -0.3248
H -1.9134 1.6650 2.3399

19
CC(=O)NC/C(=N\O)C(F)F conformer 2, 5.43 kJ/mol
C 1.5878 -2.0784 1.4097
C 1.3415 -1.1377 0.2598
O 1.5057 -1.4623 -0.9002
N 0.9131 0.1120 0.6114
C 0.4551 1.0307 -0.3982
C -1.0207 0.9439 -0.6907
N -1.6013 1.5319 -1.6640
O -0.6880 2.2449 -2.4324
C -1.9717 0.2004 0.1934
F -1.8379 0.6462 1.4782
F -1.6971 -1.1267 0.2144
H 0.7552 -2.7788 1.4579
H 1.6720 -1.5655 2.3652
H 2.4944 -2.6427 1.2136
H 0.6412 0.2686 1.5645
H 0.9968 0.8166 -1.3166
H 0.6912 2.0543 -0.1079
H -1.2357 2.5994 -3.1365
H -3.0016 0.3432 -0.1217

19
CC(=O)NC/C(=N\O)C(F)F conformer 3, 5.80 kJ/mol
C -2.1032 -1.9239 1.2117
C -1.0036 -0.9051 1.3775
O -0.3348 -0.8351 2.3911
N -0.8189 -0.0743 0.3133
C 0.1845 0.9631 0.3299
C 1.1126 0.8631 -0.8492
N 0.7757 0.9504 -2.0768
O -0.6029 1.1397 -2.2085
C 2.5792 0.6660 -0.6328
F 3.0562 1.6766 0.1400
F 2.7888 -0.4841 0.0511
H -1.6795 -2.9128 1.3681
H -2.5809 -1.8853 0.2351
H -2.8484 -1.7542 1.9854
H -1.4159 -0.1437 -0.4893
H -0.2773 1.9521 0.3223
H 0.7441 0.8480 1.2546
H -0.7130 1.2225 -3.1586
H 3.1373 0.6368 -1.5650

19
CC(=O)NC/C(=N\O)C(F)F conformer 4, 6.02 kJ/mol
C 1.9946 1.5783 1.6916
C 0.9689 0.4793 1.5672
O 1.0134 -0.5345 2.2373
N 0.0017 0.7016 0.6316
C -0.9985 -0.2937 0.3268
C -0.9044 -0.7659 -1.0990
N -1.0648 -0.0413 -2.1367
O -1.3359 1.2852 -1.7894
C -0.6111 -2.2011 -1.4015
F 0.5817 -2.5465 -0.8608
F -1.5527 -2.9847 -0.8138
H 2.3308 1.6226 2.7224
H 1.6086 2.5484 1.3855
H 2.8487 1.3283 1.0638
H 0.0113 1.5460 0.0905
H -0.8347 -1.1260 1.0064
H -2.0000 0.1053 0.4922
H -1.4638 1.7022 -2.6447
H -0.5940 -2.4034 -2.4693

### CC(=O)NC/C(=N/O)[N+](=O)[O-]

conformer	shape	ΔE (kJ/mol)
1	C1-C2-N4-C5 -174°; C2-N4-C5-C6 77°; N4-C5-C6-N7 -139°; C6-N7-O8-H18 -179°; C5-C6-N9-O10 -120°	0.00
2	C1-C2-N4-C5 179°; C2-N4-C5-C6 177°; N4-C5-C6-N7 0°; C6-N7-O8-H18 -180°; C5-C6-N9-O10 93°	3.44
3	C1-C2-N4-C5 -170°; C2-N4-C5-C6 90°; N4-C5-C6-N7 1°; C6-N7-O8-H18 179°; C5-C6-N9-O10 102°	3.59

18
CC(=O)NC/C(=N/O)[N+](=O)[O-] conformer 1, 0.00 kJ/mol
C 0.2509 -0.2483 2.8782
C -0.1874 -0.7091 1.5136
O -1.3246 -1.0553 1.2640
N 0.7811 -0.7065 0.5464
C 0.4398 -1.0080 -0.8210
C -0.2343 0.1455 -1.5018
N -1.2221 0.0012 -2.2797
O -1.6321 1.1828 -2.8671
N 0.3954 1.4578 -1.2468
O -0.2670 2.3222 -0.7105
O 1.5763 1.5369 -1.5643
H -0.1584 0.7459 3.0490
H 1.3324 -0.2090 2.9867
H -0.1692 -0.9179 3.6227
H 1.6900 -0.3344 0.7512
H -0.2462 -1.8500 -0.8556
H 1.3516 -1.2557 -1.3600
H -2.3764 0.9019 -3.4051

18
CC(=O)NC/C(=N/O)[N+](=O)[O-] conformer 2, 3.44 kJ/mol
C -1.9518 1.1654 2.2876
C -0.7887 1.4105 1.3622
O -0.1901 2.4693 1.3145
N -0.4511 0.3733 0.5496
C 0.6364 0.5295 -0.3767
C 0.8714 -0.7413 -1.1147
N 0.1916 -1.7945 -0.9401
O 0.6105 -2.8339 -1.7545
N 1.9720 -0.6975 -2.0952
O 3.0662 -1.0597 -1.7022
O 1.6882 -0.2828 -3.2054
H -1.7124 1.5799 3.2624
H -2.1980 0.1105 2.3864
H -2.8195 1.6957 1.8999
H -0.9244 -0.5108 0.5968
H 1.5541 0.8125 0.1451
H 0.4297 1.3233 -1.0990
H 0.0159 -3.5494 -1.5166

18
CC(=O)NC/C(=N/O)[N+](=O)[O-] conformer 3, 3.59 kJ/mol
C -0.7830 -2.7340 -1.0010
C -0.3263 -1.8028 0.0906
O 0.5762 -2.0753 0.8553
N -1.0125 -0.6174 0.1714
C -0.5277 0.4278 1.0230
C 0.4223 1.3543 0.3227
N 0.7493 1.2424 -0.8944
O 1.6101 2.2511 -1.3011
N 0.9193 2.4676 1.1526
O 2.0435 2.3721 1.6052
O 0.1290 3.3820 1.3346
H -1.7699 -2.4828 -1.3829
H -0.7850 -3.7487 -0.6151
H -0.0641 -2.6834 -1.8172
H -1.6028 -0.3634 -0.6000
H -0.0061 -0.0379 1.8591
H -1.3534 1.0212 1.4158
H 1.7811 2.0271 -2.2189